## Calculated conformers (gas phase, atoms numbered as in the SMILES, hydrogens last, ±0.1 kcal/mol)

### O=C(Nc1nnc[nH]1)[C@@H]1NC[C@H](C(F)F)CN1

conformer	shape	ΔE (kcal/mol)
1	O1-C2-N3-C4 0°; C2-N3-C4-N5 178°; O1-C2-C9-N10 -11°; C11-C12-C13-F14 -64°; C2 on C9 equatorial; C13 on C12 axial; hydrogen bond N8-H···O1 2.08 Å	0.00
2	O1-C2-N3-C4 -1°; C2-N3-C4-N5 -179°; O1-C2-C9-N10 -50°; C11-C12-C13-F14 -177°; hydrogen bond N3-H···N17 2.15 Å; hydrogen bond N8-H···O1 2.08 Å	0.47
3	O1-C2-N3-C4 0°; C2-N3-C4-N5 177°; O1-C2-C9-N10 -6°; C11-C12-C13-F14 -179°; C2 on C9 equatorial; C13 on C12 axial; hydrogen bond N8-H···O1 2.09 Å	0.73
4	O1-C2-N3-C4 1°; C2-N3-C4-N5 -177°; O1-C2-C9-N10 150°; C11-C12-C13-F14 53°; hydrogen bond N8-H···O1 2.08 Å	1.92
5	O1-C2-N3-C4 -1°; C2-N3-C4-N5 -179°; O1-C2-C9-N10 -52°; C11-C12-C13-F14 -62°; hydrogen bond N3-H···N17 2.14 Å; hydrogen bond N8-H···O1 2.08 Å	2.39

### O=C(Nc1nnc[nH]1)[C@@H]1NC[C@@H](C(F)F)CN1

conformer	shape	ΔE (kcal/mol)
1	O1-C2-N3-C4 1°; C2-N3-C4-N5 180°; O1-C2-C9-N10 159°; C11-C12-C13-F14 -178°; C2 on C9 equatorial; C13 on C12 equatorial; hydrogen bond N8-H···O1 2.08 Å	0.00
2	O1-C2-N3-C4 1°; C2-N3-C4-N5 180°; O1-C2-C9-N10 159°; C11-C12-C13-F14 -60°; C2 on C9 equatorial; C13 on C12 equatorial; hydrogen bond N8-H···O1 2.09 Å	0.13
3	O1-C2-N3-C4 0°; C2-N3-C4-N5 179°; O1-C2-C9-N10 -28°; C11-C12-C13-F14 80°; C2 on C9 axial; C13 on C12 axial; hydrogen bond N8-H···O1 2.08 Å	1.23
4	O1-C2-N3-C4 -2°; C2-N3-C4-N5 -179°; O1-C2-C9-N10 -161°; C11-C12-C13-F14 -60°; C2 on C9 equatorial; C13 on C12 equatorial; hydrogen bond N8-H···O1 2.09 Å	3.04
5	O1-C2-N3-C4 0°; C2-N3-C4-N5 177°; O1-C2-C9-N10 -8°; C11-C12-C13-F14 -59°; C2 on C9 equatorial; C13 on C12 equatorial; hydrogen bond N8-H···O1 2.08 Å	3.36

### O=C(Nc1nnc[nH]1)N[C@H]1CCC[C@H]2CNCC[C@H]21

conformer	shape	ΔE (kcal/mol)
1	O1-C2-N3-C4 -2°; C2-N3-C4-N5 -177°; O1-C2-N9-C10 -8°; C2-N9-C10-C11 161°; N9 on C10 equatorial; C15 on C14 equatorial; C18 on C19 axial; C13 on C14 axial; C10 on C19 equatorial; hydrogen bond N8-H···O1 2.05 Å	0.00
2	O1-C2-N3-C4 2°; C2-N3-C4-N5 179°; O1-C2-N9-C10 168°; C2-N9-C10-C11 165°; N9 on C10 equatorial; C15 on C14 equatorial; C18 on C19 axial; C13 on C14 axial; C10 on C19 equatorial; hydrogen bond N8-H···O1 2.03 Å	0.51
3	O1-C2-N3-C4 174°; C2-N3-C4-N5 3°; O1-C2-N9-C10 -5°; C2-N9-C10-C11 155°; N9 on C10 equatorial; C15 on C14 equatorial; C18 on C19 axial; C13 on C14 axial; C10 on C19 equatorial; hydrogen bond N9-H···N5 1.94 Å	1.77
4	O1-C2-N3-C4 0°; C2-N3-C4-N5 179°; O1-C2-N9-C10 2°; C2-N9-C10-C11 -45°; N9 on C10 equatorial; C15 on C14 equatorial; C18 on C19 axial; C13 on C14 axial; C10 on C19 equatorial; hydrogen bond N8-H···O1 2.04 Å	3.47
5	O1-C2-N3-C4 6°; C2-N3-C4-N5 176°; O1-C2-N9-C10 -147°; C2-N9-C10-C11 -58°; N9 on C10 equatorial; C15 on C14 equatorial; C18 on C19 axial; C13 on C14 axial; C10 on C19 equatorial; hydrogen bond N8-H···O1 2.04 Å	4.69

### O=C(Nc1nnc[nH]1)N[C@H]1CCC[C@H]2CNCC[C@@H]21

conformer	shape	ΔE (kcal/mol)
1	O1-C2-N3-C4 0°; C2-N3-C4-N5 -180°; O1-C2-N9-C10 -3°; C2-N9-C10-C11 137°; N9 on C10 equatorial; C15 on C14 equatorial; C18 on C19 equatorial; C13 on C14 equatorial; C10 on C19 equatorial; hydrogen bond N8-H···O1 2.05 Å	0.00
2	O1-C2-N3-C4 -1°; C2-N3-C4-N5 -180°; O1-C2-N9-C10 -170°; C2-N9-C10-C11 74°; N9 on C10 equatorial; C15 on C14 equatorial; C18 on C19 equatorial; C13 on C14 equatorial; C10 on C19 equatorial; hydrogen bond N8-H···O1 2.04 Å	0.24
3	O1-C2-N3-C4 -2°; C2-N3-C4-N5 -179°; O1-C2-N9-C10 -175°; C2-N9-C10-C11 -70°; N9 on C10 equatorial; C15 on C14 equatorial; C18 on C19 equatorial; C13 on C14 equatorial; C10 on C19 equatorial; hydrogen bond N8-H···O1 2.04 Å	3.04
4	O1-C2-N3-C4 3°; C2-N3-C4-N5 176°; O1-C2-N9-C10 7°; C2-N9-C10-C11 77°; hydrogen bond N8-H···O1 2.05 Å	5.28
5	O1-C2-N3-C4 0°; C2-N3-C4-N5 -180°; O1-C2-N9-C10 -4°; C2-N9-C10-C11 129°; hydrogen bond N8-H···O1 2.04 Å	5.90

### O=C(Nc1nnc[nH]1)N[C@H]1CCC[C@@H]2CNCC[C@H]21

conformer	shape	ΔE (kcal/mol)
1	O1-C2-N3-C4 -2°; C2-N3-C4-N5 -178°; O1-C2-N9-C10 -5°; C2-N9-C10-C11 143°; hydrogen bond N8-H···O1 2.05 Å	0.00
2	O1-C2-N3-C4 2°; C2-N3-C4-N5 177°; O1-C2-N9-C10 6°; C2-N9-C10-C11 82°; hydrogen bond N8-H···O1 2.05 Å	0.14
3	O1-C2-N3-C4 -2°; C2-N3-C4-N5 -178°; O1-C2-N9-C10 -3°; C2-N9-C10-C11 139°; hydrogen bond N8-H···O1 2.05 Å	0.38
4	O1-C2-N3-C4 3°; C2-N3-C4-N5 175°; O1-C2-N9-C10 6°; C2-N9-C10-C11 77°; hydrogen bond N8-H···O1 2.05 Å	0.66

### O=C(Nc1nnc[nH]1)N[C@H]1CCC[C@@H]2CNCC[C@@H]21

conformer	shape	ΔE (kcal/mol)
1	O1-C2-N3-C4 3°; C2-N3-C4-N5 176°; O1-C2-N9-C10 7°; C2-N9-C10-C11 77°; N9 on C10 axial; C15 on C14 equatorial; C18 on C19 axial; C13 on C14 axial; C10 on C19 equatorial; hydrogen bond N8-H···O1 2.04 Å	0.00
2	O1-C2-N3-C4 2°; C2-N3-C4-N5 178°; O1-C2-N9-C10 9°; C2-N9-C10-C11 81°; hydrogen bond N8-H···O1 2.04 Å	5.65
3	O1-C2-N3-C4 4°; C2-N3-C4-N5 176°; O1-C2-N9-C10 9°; C2-N9-C10-C11 79°; hydrogen bond N8-H···O1 2.05 Å	6.35
4	O1-C2-N3-C4 2°; C2-N3-C4-N5 177°; O1-C2-N9-C10 0°; C2-N9-C10-C11 -66°; hydrogen bond N8-H···O1 2.04 Å	6.40
5	O1-C2-N3-C4 180°; C2-N3-C4-N5 1°; O1-C2-N9-C10 0°; C2-N9-C10-C11 -68°; N9 on C10 axial; C15 on C14 equatorial; C18 on C19 axial; C13 on C14 axial; C10 on C19 equatorial; hydrogen bond N9-H···N5 1.91 Å	7.31